One bond to hydrogen stretched or pressed: calculated positions (Å) and forces (eV/Å, ±0.009); atoms in the order of the SMILES, hydrogens last

molecule,bond,relaxed length (Å),length (Å),"force on H, away from its neighbour (eV/Å)",energy above the relaxed shape (eV)
CS[C@H](CC(C)=O)N=O,C1–H10,1.087,1.001,3.688,0.145
O=C(O)CC(=O)O/N=C\Cc1ccccc1,O3–H17,0.966,1.159,-5.081,0.610

## CS[C@H](CC(C)=O)N=O

18
positions, forces
C -0.719 0.120 3.298 -3.413 0.494 -0.753
S -0.876 1.070 1.778 -0.048 0.035 -0.017
C -0.103 -0.069 0.619 0.052 -0.032 0.017
C 0.053 0.615 -0.719 0.010 0.031 0.002
C 0.771 -0.261 -1.728 -0.021 0.030 -0.019
C 0.783 0.235 -3.147 -0.010 0.020 -0.002
O 1.298 -1.297 -1.396 0.016 -0.036 0.016
N -1.090 -1.180 0.467 -0.011 -0.006 0.009
O -0.850 -2.125 1.180 0.006 0.009 -0.012
H 0.245 -0.037 3.518 3.561 -0.555 0.782
H -1.179 0.719 4.078 -0.065 0.013 -0.003
H -1.242 -0.831 3.219 -0.062 0.029 -0.004
H 0.832 -0.466 1.014 -0.020 0.004 -0.017
H 0.618 1.543 -0.604 0.001 -0.011 -0.003
H -0.927 0.894 -1.113 -0.004 -0.007 0.000
H -0.228 0.169 -3.554 0.010 0.000 0.002
H 1.455 -0.370 -3.746 0.002 -0.005 -0.002
H 1.079 1.284 -3.188 -0.002 -0.013 0.005

## O=C(O)CC(=O)O/N=C\Cc1ccccc1

27
positions, forces
O -2.574 0.663 0.270 0.060 -0.108 0.079
C -2.619 1.853 0.435 -0.245 -0.092 -0.440
O -3.206 2.696 -0.431 -1.721 -2.530 -3.535
C -2.086 2.588 1.636 -0.028 0.056 0.002
C -1.138 1.731 2.435 0.027 -0.016 -0.008
O -1.340 1.364 3.554 0.000 0.007 -0.011
O 0.026 1.351 1.834 -0.015 -0.008 0.012
N 0.201 1.924 0.547 0.011 0.012 -0.020
C 1.146 1.343 -0.081 0.003 0.000 0.026
C 1.962 0.165 0.349 -0.010 -0.001 0.000
C 1.526 -1.066 -0.416 0.003 0.004 0.011
C 0.184 -1.455 -0.406 0.001 0.003 -0.001
C -0.220 -2.590 -1.096 0.022 0.005 -0.001
C 0.708 -3.348 -1.804 -0.016 -0.023 -0.018
C 2.043 -2.964 -1.822 0.005 0.022 0.020
C 2.448 -1.825 -1.131 -0.006 -0.014 -0.018
H -3.622 2.042 -1.293 1.909 2.663 3.891
H -2.921 2.832 2.289 0.001 0.000 0.005
H -1.609 3.506 1.307 0.011 0.015 0.008
H 1.310 1.759 -1.068 -0.003 -0.002 -0.001
H 3.011 0.372 0.134 -0.003 -0.001 0.001
H 1.854 0.009 1.419 0.002 0.003 -0.010
H -0.546 -0.867 0.136 -0.007 -0.001 0.001
H -1.261 -2.881 -1.080 -0.012 -0.005 0.001
H 0.391 -4.232 -2.341 0.009 0.016 0.011
H 2.770 -3.545 -2.371 -0.001 -0.008 -0.005
H 3.489 -1.528 -1.146 0.003 0.000 0.002